Computed positions (Å), relaxed positions (Å), forces (eV/Å, ±0.009) and work on the way back, half of force times distance (eV), distorted molecules. Atoms in the order of the SMILES, hydrogens last

## FC(F)CSSCC(F)F

{"atoms": ["F", "C", "F", "C", "S", "S", "C", "C", "F", "F", "H", "H", "H", "H", "H", "H"],
 "positions": [[3.309, 1.867, 0.047], [2.694, 0.758, 0.538], [3.342, 0.411, 1.676], [1.256, 1.092, 0.842], [0.305, -0.358, 1.361], [0.109, -1.389, -0.383], [-1.367, -0.632, -1.108], [-2.627, -0.995, -0.256], [-3.675, -0.338, -0.926], [-2.881, -2.339, -0.559], [2.811, -0.048, -0.184], [0.794, 1.551, -0.029], [1.229, 1.795, 1.674], [-1.426, -0.991, -2.136], [-1.268, 0.452, -1.114], [-2.603, -0.813, 0.684]],
 "relaxed_positions": [[3.309, 1.867, 0.047], [2.694, 0.758, 0.538], [3.342, 0.411, 1.676], [1.256, 1.092, 0.842], [0.305, -0.358, 1.361], [0.109, -1.389, -0.383], [-1.367, -0.632, -1.108], [-2.631, -1.02, -0.384], [-3.675, -0.338, -0.926], [-2.881, -2.339, -0.559], [2.811, -0.048, -0.184], [0.794, 1.551, -0.029], [1.229, 1.795, 1.674], [-1.426, -0.991, -2.136], [-1.268, 0.452, -1.114], [-2.603, -0.813, 0.684]],
 "forces": [[-0.01, -0.016, 0.005], [-0.002, 0.015, 0.012], [0.001, 0.007, 0.001], [-0.002, 0.011, 0.004], [0.018, 0.013, -0.009], [0.149, -0.023, -0.044], [-0.428, 0.185, 1.552], [-0.266, -2.099, -10.576], [0.71, -0.166, 1.433], [0.224, 1.076, 1.234], [0.004, -0.011, -0.016], [0.004, -0.007, 0.005], [-0.002, 0.011, -0.001], [-0.399, -0.135, 0.232], [0.099, 0.041, -0.053], [-0.1, 1.099, 6.22]],
 "work": [[0.0], [0.0], [0.0], [0.0], [0.0], [0.0], [0.0], [0.704], [0.0], [0.0], [0.0], [0.0], [0.0], [0.0], [0.0], [0.0]]}

Sum of the work: 0.704 eV. Energy above the relaxed shape: 0.652 eV

## N=C(CO)OCC=O

{"atoms": ["N", "C", "C", "O", "O", "C", "C", "O", "H", "H", "H", "H", "H", "H", "H"],
 "positions": [[1.393, -0.151, 0.042], [0.239, 0.043, 0.611], [-0.263, -0.43, 1.917], [0.673, -1.354, 2.512], [-0.665, 0.821, -0.055], [-0.358, 1.255, -1.335], [-0.482, 0.115, -2.314], [-0.889, -1.036, -2.089], [1.928, -0.729, 0.666], [-0.326, 0.448, 2.548], [-1.225, -0.871, 1.794], [0.538, -2.205, 2.121], [-1.074, 2.026, -1.61], [0.646, 1.632, -1.421], [-0.189, 0.426, -3.392]],
 "relaxed_positions": [[1.395, -0.165, 0.041], [0.271, 0.057, 0.571], [-0.238, -0.429, 1.904], [0.656, -1.328, 2.518], [-0.672, 0.816, -0.03], [-0.352, 1.233, -1.338], [-0.489, 0.115, -2.342], [-0.894, -0.986, -2.079], [1.95, -0.729, 0.679], [-0.344, 0.425, 2.569], [-1.228, -0.861, 1.758], [0.544, -2.189, 2.11], [-1.061, 2.019, -1.597], [0.662, 1.631, -1.394], [-0.198, 0.393, -3.371]],
 "forces": [[-2.114, 0.254, 1.112], [2.165, 0.639, -3.222], [1.307, -0.576, 0.534], [-0.523, 1.395, 0.133], [-0.622, -0.167, 1.833], [-0.073, -1.044, -0.343], [-0.613, -2.025, -1.539], [0.997, 2.892, -0.219], [0.433, -0.291, 0.287], [-0.12, -0.08, 0.39], [-0.784, -0.232, -0.014], [-0.178, -0.609, -0.349], [-0.041, 0.031, 0.045], [0.495, 0.28, 0.05], [-0.326, -0.47, 1.302]],
 "work": [[-0.004], [0.104], [0.013], [0.023], [0.026], [0.012], [0.024], [0.069], [0.007], [0.006], [0.0], [-0.003], [0.0], [0.004], [0.023]]}

Sum of the work: 0.301 eV. Energy above the relaxed shape: 0.309 eV